# Calculated electron affinities of radicals (isolated molecules, 298.15 K, ±0.7 kcal/mol)

| radical | anion | electron affinity (kcal/mol) |
| --- | --- | --- |
| CNC1([N+](=O)[O-])CCC(C[N]C2CCCCCC2)CO1 | CNC1([N+](=O)[O-])CCC(C[N-]C2CCCCCC2)CO1 | 30.2 |
| CNC1(S(N)(=O)=O)CCCCC([N]OC(C)=O)C1 | CNC1(S(N)(=O)=O)CCCCC([N-]OC(C)=O)C1 | 41.4 |
| [CH2]C(=O)ONC1CCCCC(NC)(S(N)(=O)=O)C1 | [CH2-]C(=O)ONC1CCCCC(NC)(S(N)(=O)=O)C1 | 56.2 |
| CNC1([S])Cc2c(SCNN)nnnc21 | CNC1([S-])Cc2c(SCNN)nnnc21 | 68.7 |
| CNC1(S([NH])(=O)=O)CCCCC(NOC(C)=O)C1 | CNC1(S([NH-])(=O)=O)CCCCC(NOC(C)=O)C1 | 82.5 |